## Proton affinities (calculated, isolated molecules, 298.15 K, from a machine-learned potential, ±1.9 kJ/mol)

### O=Cc1ccc(S)nn1

| ion formed | atom | proton affinity (kJ/mol) |
| --- | --- | --- |
| O=Cc1ccc(S)n[nH+]1 | N | 890 |
| O=Cc1ccc(S)[nH+]n1 | N | 885 |
| [OH+]=Cc1ccc(S)nn1 | O | 822 |
| O=Cc1ccc([SH2+])nn1 | S | 727 |

### CCCCS(C)(=O)=O

| ion formed | atom | proton affinity (kJ/mol) |
| --- | --- | --- |
| CCCCS(C)(=O)=[OH+] | O | 819 |

### CN=NCC(=O)OC

| ion formed | atom | proton affinity (kJ/mol) |
| --- | --- | --- |
| CN=NCC(=[OH+])OC | O | 852 |

### C=CCCSCC#N

| ion formed | atom | proton affinity (kJ/mol) |
| --- | --- | --- |
| C=CCC[SH+]CC#N | S | 804 |
| C=CCCSCC#[NH+] | N | 798 |

### Clc1nonc1Br

| ion formed | atom | proton affinity (kJ/mol) |
| --- | --- | --- |
| Clc1no[nH+]c1Br | N | 757 |
| Clc1[nH+]onc1Br | N | 755 |

### O=CC(O)C(O)Br

| ion formed | atom | proton affinity (kJ/mol) |
| --- | --- | --- |
| OC(Br)C(O)C=[OH+] | O | 783 |
| O=CC([OH2+])C(O)Br | O | 769 |

### C=CCCN=C(C)OC

| ion formed | atom | proton affinity (kJ/mol) |
| --- | --- | --- |
| C=CCC[NH+]=C(C)OC | N | 980 |
| C=CCCN=C(C)[OH+]C | O | 799 |

### CB(C)CO

| ion formed | atom | proton affinity (kJ/mol) |
| --- | --- | --- |
| CB(C)C[OH2+] | O | 799 |

### CC(=O)OCC#N

| ion formed | atom | proton affinity (kJ/mol) |
| --- | --- | --- |
| CC(=[OH+])OCC#N | O | 773 |